Isomers, calculated (gas phase, 298.15 K)

**C7H13FO4 (±0.5 kcal/mol)**

isomer	relative enthalpy (kcal/mol)
COC(=O)C(CCF)(OC)OC	11.6
COC(CF)(COC(C)=O)OC	5.0
COC(CCF)(OC)OC(C)=O	0.0

**C10H8F3NO2 (±0.3 kcal/mol)**

isomer	relative enthalpy (kcal/mol)
O=C(CC(F)(F)F)/N=C\Oc1ccccc1	2.0
O=C(CC(F)(F)F)/N=C/Oc1ccccc1	0.0

**C10H8N2O2 (±0.2 kcal/mol)**

isomer	relative enthalpy (kcal/mol)
N#CC/C=C\c1cccc([N+](=O)[O-])c1	2.5
N#CC/C=C/c1cccc([N+](=O)[O-])c1	0.0

**C7H10O3 (±0.2 kcal/mol)**

isomer	relative enthalpy (kcal/mol)
O=C(O)C[C@H]1C[C@H]1[C@@H]1CO1	2.4
O=C(O)C[C@H]1C[C@@H]1[C@@H]1CO1	0.8
O=C(O)C[C@H]1C[C@H]1[C@H]1CO1	0.6
O=C(O)C[C@H]1C[C@@H]1[C@H]1CO1	0.0

**C11H15N3O (±0.7 kcal/mol)**

isomer	relative enthalpy (kcal/mol)
c1ncc(O[C@H]2CC[C@@H]3CC[C@@H]3C2)nn1	59.5
c1ccc(/N=N/[C@H]2CCNCOC2)cc1	58.8
CN(c1ccccn1)[C@H]1CNC[C@@H]1C=O	34.8
CN(/C=C/C(N)=O)Cc1ccc(N)cc1	12.2
C/N=C(\Cc1ccc(N)cc1)NC(C)=O	7.5
O=C(Nc1ccccc1)N[C@H]1CCCN1	0.0

**C15H14N6 (±0.3 kcal/mol)**

isomer	relative enthalpy (kcal/mol)
C(=C/n1cnnn1)/N1CCc2cc3cccnc3cc2C1	1.9
C(=C\n1cnnn1)/N1CCc2cc3cccnc3cc2C1	0.0

**C6H11OP (±0.4 kcal/mol)**

isomer	relative enthalpy (kcal/mol)
CP(C)CC=C=CO	41.3
CP(C)C=C=CCO	40.4
CP(C)/C=C/C=C/O	22.7
CP(C)[C@H]1C=COC1	20.6
CP(C)/C=C/CC=O	20.0
C=C[C@H](C=O)P(C)C	19.3
C/C(=C/C=O)P(C)C	16.9
CP(C)[C@H]1CCC1=O	15.3
C=CC(=O)CP(C)C	13.3
CC(=O)/C=C/P(C)C	11.0
C#CCCP(C)(C)=O	5.5
CC#CCP(C)(C)=O	0.0

**C11H9NO6 (±0.8 kcal/mol)**

isomer	relative enthalpy (kcal/mol)
COC(=O)C(=O)CC(=O)c1ccc([N+](=O)[O-])cc1	14.9
O=CCC(=O)OC(=O)Cc1ccc([N+](=O)[O-])cc1	5.7
O=C(/C=C(\O)C(=O)O)Cc1ccc([N+](=O)[O-])cc1	0.2
O=C(O)C(=O)CCC(=O)c1ccc([N+](=O)[O-])cc1	0.0